**Calculated geometry (isolated molecules, Å, at the energy minimum)**

CS[C@]1(/N=C\[C@]23CCCN[C@H]2CCCCO3)CCc2cscc2N1, C18H27N3OS2

51
CS[C@]1(/N=C\[C@]23CCCN[C@H]2CCCCO3)CCc2cscc2N1 C18H27N3OS2
H -0.46 -2.52 -1.08
C 3.17 1.85 -2.20
C 4.41 2.36 -2.51
S 2.08 -1.13 -1.44
N 2.72 1.51 -0.93
H 3.62 -1.21 0.41
H -1.44 1.69 -0.10
C 2.91 2.21 -4.46
H -1.89 -0.36 4.21
H 5.24 2.54 -1.85
H 0.25 2.07 -1.35
O -1.24 -0.90 -0.17
C -1.06 -0.12 0.99
C -1.97 2.06 1.96
C 0.41 0.20 1.30
H -2.87 0.84 0.43
C -1.87 1.16 0.74
H -2.53 1.86 4.04
N 1.44 0.46 0.61
C -1.61 -0.84 2.25
H -2.62 2.90 1.74
C 0.93 1.18 -3.20
H -3.56 -1.04 1.28
H -0.37 0.44 -1.64
H -0.99 2.45 2.23
H 0.59 0.20 2.37
C -2.13 -3.13 0.12
N -1.64 0.12 3.35
H 0.20 1.80 -3.73
H -3.56 0.96 2.92
C -0.90 -2.28 -0.11
H -2.05 -3.52 2.23
H -0.12 -2.46 0.64
C 2.31 1.76 -3.33
S 4.51 2.74 -4.18
H -0.87 -1.59 2.55
H -1.89 -4.17 -0.09
H -3.49 -1.60 2.94
H -3.66 -3.56 1.56
C -2.93 -1.58 2.00
H -2.88 -2.82 -0.62
C 1.63 0.57 -0.83
C -2.72 -3.02 1.52
H 3.42 1.36 -0.22
C 3.69 -1.32 -0.67
H 4.41 -0.61 -1.08
C -2.52 1.26 3.13
H 2.50 2.26 -5.46
H 0.90 0.19 -3.65
C 0.50 1.08 -1.73
H 4.03 -2.33 -0.90

Rotational constants (GHz): 0.461, 0.113, 0.105

CS[C@]1(NC(=O)CS)CN([C@H](N)S(N)(=O)=O)C[C@@H]1OB(O)O, C8H19BN4O6S3

41
CS[C@]1(NC(=O)CS)CN([C@H](N)S(N)(=O)=O)C[C@@H]1OB(O)O C8H19BN4O6S3
C 3.11 -0.50 0.16
H -1.73 3.78 -1.41
H -4.05 0.34 0.26
C -1.51 0.38 -2.20
S 0.90 1.01 2.07
H -2.09 2.73 -0.09
O 3.26 0.61 -0.30
H -0.11 -2.15 1.35
O -2.62 2.49 -3.35
C -0.46 -1.21 0.92
H 3.55 -3.56 -0.36
N 1.92 -1.01 0.58
S -2.58 1.85 -2.07
H 1.91 -0.74 3.38
C 0.72 -0.20 0.73
O -3.80 1.39 -1.47
H 0.36 1.64 -0.44
O -2.29 1.51 1.58
O -3.54 -0.33 0.73
S 4.06 -3.13 0.80
H 1.10 0.32 -1.34
N -1.79 2.83 -1.05
C 1.05 -0.09 3.49
C 0.37 0.56 -0.57
H 0.14 -0.66 3.63
C -0.96 -1.35 -0.51
H 1.96 -1.89 1.06
H -0.26 -1.95 -1.10
H -1.96 -1.78 -0.55
H 4.96 -0.98 1.07
C 4.32 -1.41 0.30
H -0.94 1.10 -4.00
N -0.97 0.06 -0.90
H -0.08 -0.21 -3.51
H 4.88 -1.37 -0.63
N -0.51 0.65 -3.21
H -2.23 -0.40 -2.45
H -1.42 1.65 1.97
O -1.46 -0.72 1.77
H 1.22 0.55 4.36
B -2.43 0.17 1.30

Rotational constants (GHz): 0.390, 0.148, 0.130

CS[C@]1(NC(=O)CS)CN([C@@H](N)S(N)(=O)=O)C[C@@H]1OB(O)O, C8H19BN4O6S3

41
CS[C@]1(NC(=O)CS)CN([C@@H](N)S(N)(=O)=O)C[C@@H]1OB(O)O C8H19BN4O6S3
H -0.83 -1.48 3.26
H -0.69 -2.51 -2.49
H 2.35 -1.96 2.61
C -1.55 0.90 -0.37
S -2.86 -2.19 -0.80
N -1.21 -1.73 -2.88
B 0.23 3.90 0.77
N 1.17 -0.31 0.76
H 0.90 -0.82 -1.75
H -2.36 0.69 0.32
H 1.71 -1.01 3.96
O 0.06 5.19 0.38
C 0.31 0.04 -1.44
S 2.30 1.79 -0.58
H -1.87 -2.10 -3.54
H -1.96 -4.15 -0.34
C 3.49 0.52 -1.03
H 3.20 -0.00 -1.94
O -0.30 2.93 -0.08
C 1.52 -1.33 2.93
C -1.90 -1.04 -1.83
H -2.66 -0.38 -2.27
H 0.78 -1.21 0.55
H 3.64 -0.19 -0.22
H -0.44 5.25 -0.43
C 1.44 -0.09 2.07
S 0.06 -2.40 2.86
C -0.34 1.58 0.30
O 1.63 1.02 2.56
H 4.43 1.04 -1.21
O -3.69 -2.98 -1.67
H -1.90 1.57 -1.16
O 0.86 3.66 1.94
H -1.32 -2.94 0.64
H 1.16 2.75 2.10
H 0.26 0.75 -2.27
N -1.66 -3.19 -0.28
O -3.43 -1.47 0.29
N -1.01 -0.34 -0.94
C 0.88 0.74 -0.21
H -0.40 1.50 1.39

Rotational constants (GHz): 0.302, 0.161, 0.138

CS[C@]1(NC(=O)O)CC[C@](Br)([C@H](O)CN)C1, C9H17BrN2O3S

33
CS[C@]1(NC(=O)O)CC[C@](Br)([C@H](O)CN)C1 C9H17BrN2O3S
H 4.64 -0.20 -2.61
H 1.28 0.90 0.65
N 3.68 -0.34 -2.90
C -2.05 -1.73 2.81
H 1.01 0.02 -3.23
C -1.76 -0.02 -0.07
C 0.32 0.28 -1.23
C -0.66 -0.05 1.01
C 0.68 0.09 0.24
O 1.46 -1.62 -2.05
H -2.01 -1.00 3.61
H 3.07 0.23 -1.00
H -2.93 -1.56 2.20
C -1.95 1.48 2.50
H -2.56 2.66 3.79
H 3.61 0.00 -3.85
H -0.83 -1.49 -1.36
C 2.76 0.39 -2.03
H 2.33 -1.85 -2.41
H -1.56 -0.15 -2.25
O -1.70 2.36 3.50
N -0.79 1.02 1.98
O -3.08 1.19 2.15
H -2.14 1.00 -0.16
H 2.73 1.47 -2.21
C -1.03 -0.41 -1.35
C 1.37 -0.22 -2.21
H -2.09 -2.73 3.24
H 1.25 -0.83 0.32
H 0.03 1.25 2.51
Br 0.06 2.21 -1.60
H -2.60 -0.67 0.17
S -0.54 -1.69 1.83

Rotational constants (GHz): 0.560, 0.252, 0.200

CS[C@]1(NC(=O)O)CC[C@](Br)([C@@H](O)CN)C1, C9H17BrN2O3S

33
CS[C@]1(NC(=O)O)CC[C@](Br)([C@@H](O)CN)C1 C9H17BrN2O3S
C -0.83 -3.39 1.26
H -1.81 0.62 -1.39
O -1.13 1.40 3.06
N -0.26 -0.69 2.71
C -0.16 -0.66 1.26
H 2.23 2.15 -4.05
C 1.18 1.08 -1.72
C 0.19 0.98 -0.56
H 1.17 1.38 -5.00
O -0.41 0.12 4.78
C 0.56 1.53 -3.04
N 1.58 1.38 -4.08
C -0.64 0.37 3.46
H 0.97 1.17 1.46
H -1.14 -3.19 2.29
H 1.96 1.79 -1.43
H -2.17 -1.18 0.55
Br -0.43 2.82 -0.19
H -0.26 0.86 -3.29
H -0.42 -4.40 1.21
H 2.08 -0.20 -2.80
S 0.50 -2.28 0.75
H 0.31 -1.38 3.18
H 0.16 2.54 -2.95
H -1.69 -3.33 0.60
O 1.74 -0.21 -1.90
H -1.96 0.49 1.08
H -0.70 -0.76 -1.41
C -1.49 -0.34 0.55
H 1.79 -0.05 0.48
H -0.71 0.90 5.24
C -1.04 0.10 -0.83
C 0.83 0.40 0.71

Rotational constants (GHz): 0.499, 0.284, 0.202

CS[C@]1(NC(=O)O)CC[C@@](Br)([C@@H](O)CN)C1, C9H17BrN2O3S

33
CS[C@]1(NC(=O)O)CC[C@@](Br)([C@@H](O)CN)C1 C9H17BrN2O3S
C -1.19 -1.02 1.64
H 2.99 -1.70 -1.59
H 0.38 -0.09 -2.84
H -0.65 -1.40 2.52
H -4.28 1.34 1.24
H 1.45 0.03 1.55
H -1.01 0.97 -0.68
H 1.27 2.65 1.83
H 2.58 -0.00 -1.36
O -3.36 1.08 1.39
N 2.27 -0.64 -3.31
H -2.25 -1.02 1.85
C 0.61 -1.32 0.05
C 2.29 -0.92 -1.87
C -0.66 0.38 1.30
C -0.80 -1.81 0.40
S -0.56 1.39 2.81
O -0.03 -0.34 -2.00
H 0.64 -2.29 -1.85
C 0.74 0.06 0.73
H -0.84 -2.89 0.54
O -3.34 1.69 -0.77
H 2.32 -1.50 -3.84
C 0.87 -1.30 -1.45
C 0.24 2.86 2.14
H 3.06 -0.08 -3.58
H 0.26 3.60 2.94
H -1.46 -1.55 -0.43
H -0.33 3.25 1.30
Br 1.91 -2.57 0.86
H 1.06 0.83 0.03
N -1.42 1.02 0.24
C -2.75 1.29 0.21

Rotational constants (GHz): 0.506, 0.253, 0.213